# Computed bond strengths (gas phase, 298.15 K, machine-learned potential, ±0.5 kcal/mol)

## C#CC(O)C=Cc1ccc([N+](=O)[O-])cc1

bond	radicals formed	bond dissociation enthalpy (kcal/mol)
C-H	[C]#CC(O)C=Cc1ccc([N+](=O)[O-])cc1 + hydrogen atom ([H])	133.4
C-C	[CH]=CC(O)C#C + O=[N+]([O-])c1cc[c]cc1	118.0
C-H	C#CC(O)C=Cc1c[c]c([N+](=O)[O-])cc1 + hydrogen atom ([H])	115.6
C-H	C#CC(O)C=Cc1[c]cc([N+](=O)[O-])cc1 + hydrogen atom ([H])	113.1
C-H	C#CC(O)[C]=Cc1ccc([N+](=O)[O-])cc1 + hydrogen atom ([H])	110.4
O-H	C#CC([O])C=Cc1ccc([N+](=O)[O-])cc1 + hydrogen atom ([H])	107.9
C-H	C#CC(O)C=[C]c1ccc([N+](=O)[O-])cc1 + hydrogen atom ([H])	103.8
C-C	[C]#C + O=[N+]([O-])c1ccc(C=C[CH]O)cc1	98.2
C-C	C#C[CH]O + [CH]=Cc1ccc([N+](=O)[O-])cc1	85.3
C-N	C#CC(O)C=Cc1cc[c]cc1 + O=[N+][O-]	73.9
C-H	C#C[C](O)C=Cc1ccc([N+](=O)[O-])cc1 + hydrogen atom ([H])	68.3
C-O	C#C[CH]C=Cc1ccc([N+](=O)[O-])cc1 + hydroxyl radical ([OH])	67.5

## C#CC=CC(O)C(C)(C)C

bond	radicals formed	bond dissociation enthalpy (kcal/mol)
C-C	[C]#C + [CH]=CC(O)C(C)(C)C	138.7
C-H	[C]#CC=CC(O)C(C)(C)C + hydrogen atom ([H])	130.5
C-H	C#CC=[C]C(O)C(C)(C)C + hydrogen atom ([H])	110.0
O-H	C#CC=CC([O])C(C)(C)C + hydrogen atom ([H])	106.1
C-H	C#CC=CC(O)C([CH2])(C)C + hydrogen atom ([H])	102.0
C-H	C#C[C]=CC(O)C(C)(C)C + hydrogen atom ([H])	101.7
C-C	[CH]=CC#C + CC(C)(C)[CH]O	100.4
C-C	C#CC=CC(O)[C](C)C + methyl radical ([CH3])	87.4
C-O	C#CC=C[CH]C(C)(C)C + hydroxyl radical ([OH])	76.9
C-H	C#CC=C[C](O)C(C)(C)C + hydrogen atom ([H])	76.8
C-C	C#CC=C[CH]O + tert-butyl radical (C[C](C)C)	65.3

## C#CC=CC(O)C(F)F

bond	radicals formed	bond dissociation enthalpy (kcal/mol)
C-C	[C]#C + [CH]=CC(O)C(F)F	139.1
C-H	[C]#CC=CC(O)C(F)F + hydrogen atom ([H])	131.5
C-F	C#CC=CC(O)[CH]F + fluorine atom ([F])	122.5
C-H	C#CC=[C]C(O)C(F)F + hydrogen atom ([H])	113.4
O-H	C#CC=CC([O])C(F)F + hydrogen atom ([H])	109.5
C-H	C#CC=CC(O)[C](F)F + hydrogen atom ([H])	103.8
C-H	C#C[C]=CC(O)C(F)F + hydrogen atom ([H])	102.5
C-C	[CH]=CC#C + O[CH]C(F)F	100.9
C-O	C#CC=C[CH]C(F)F + hydroxyl radical ([OH])	79.5
C-H	C#CC=C[C](O)C(F)F + hydrogen atom ([H])	77.7
C-C	C#CC=C[CH]O + F[CH]F	72.5

## C#CC=CC(O)C=O

bond	radicals formed	bond dissociation enthalpy (kcal/mol)
C-C	[C]#C + [CH]=CC(O)C=O	139.1
C-H	[C]#CC=CC(O)C=O + hydrogen atom ([H])	130.7
C-H	C#CC=[C]C(O)C=O + hydrogen atom ([H])	112.6
O-H	C#CC=CC([O])C=O + hydrogen atom ([H])	109.1
C-H	C#C[C]=CC(O)C=O + hydrogen atom ([H])	102.5
C-H	C#CC=CC(O)[C]=O + hydrogen atom ([H])	92.6
C-C	[CH]=CC#C + O=C[CH]O	83.8
C-O	C#CC=C[CH]C=O + hydroxyl radical ([OH])	74.0
C-H	C#CC=C[C](O)C=O + hydrogen atom ([H])	66.4
C-C	C#CC=C[CH]O + formyl radical ([CH]=O)	62.3

## C#CCC(O)C=CN

bond	radicals formed	bond dissociation enthalpy (kcal/mol)
C-H	[C]#CCC(O)C=CN + hydrogen atom ([H])	133.0
C-C	[C]#C + [CH2]C(O)C=CN	126.6
C-H	C#CCC(O)[C]=CN + hydrogen atom ([H])	112.8
C-H	C#CCC(O)C=[C]N + hydrogen atom ([H])	108.0
O-H	C#CCC([O])C=CN + hydrogen atom ([H])	106.6
C-N	[CH]=CC(O)CC#C + amino radical ([NH2])	104.1
C-C	C#CC[CH]O + [CH]=CN	100.8
C-H	C#C[CH]C(O)C=CN + hydrogen atom ([H])	91.0
N-H	C#CCC(O)C=C[NH] + hydrogen atom ([H])	88.3
C-O	C#CC[CH]C=CN + hydroxyl radical ([OH])	82.9
C-H	C#CC[C](O)C=CN + hydrogen atom ([H])	80.8
C-C	C#C[CH2] + NC=C[CH]O	61.7

## C#CCC(O)C=COc1ccccc1

bond	radicals formed	bond dissociation enthalpy (kcal/mol)
C-H	[C]#CCC(O)C=COc1ccccc1 + hydrogen atom ([H])	133.0
C-C	[C]#C + [CH2]C(O)C=COc1ccccc1	127.0
C-H	C#CCC(O)C=COc1cc[c]cc1 + hydrogen atom ([H])	113.6
C-H	C#CCC(O)C=COc1[c]cccc1 + hydrogen atom ([H])	113.2
C-H	C#CCC(O)C=COc1c[c]ccc1 + hydrogen atom ([H])	112.7
C-H	C#CCC(O)[C]=COc1ccccc1 + hydrogen atom ([H])	112.6
C-H	C#CCC(O)C=[C]Oc1ccccc1 + hydrogen atom ([H])	108.8
O-H	C#CCC([O])C=COc1ccccc1 + hydrogen atom ([H])	107.5
C-C	C#CC[CH]O + [CH]=COc1ccccc1	101.2
C-H	C#C[CH]C(O)C=COc1ccccc1 + hydrogen atom ([H])	91.4
C-O	C#CC[CH]C=COc1ccccc1 + hydroxyl radical ([OH])	83.1
C-H	C#CC[C](O)C=COc1ccccc1 + hydrogen atom ([H])	81.3
C-O	[CH]=CC(O)CC#C + phenoxy radical ([O]c1ccccc1)	80.3
C-O	C#CCC(O)C=C[O] + phenyl radical ([c]1ccccc1)	76.7
C-C	C#C[CH2] + O[CH]C=COc1ccccc1	58.9

## C#CCC(O)C=Cc1ccc(C)cc1

bond	radicals formed	bond dissociation enthalpy (kcal/mol)
C-H	[C]#CCC(O)C=Cc1ccc(C)cc1 + hydrogen atom ([H])	133.1
C-C	[C]#C + [CH2]C(O)C=Cc1ccc(C)cc1	126.7
C-C	[CH]=CC(O)CC#C + Cc1cc[c]cc1	117.4
C-H	C#CCC(O)C=Cc1[c]cc(C)cc1 + hydrogen atom ([H])	112.9
C-H	C#CCC(O)C=Cc1c[c]c(C)cc1 + hydrogen atom ([H])	112.5
C-H	C#CCC(O)[C]=Cc1ccc(C)cc1 + hydrogen atom ([H])	110.2
O-H	C#CCC([O])C=Cc1ccc(C)cc1 + hydrogen atom ([H])	107.3
C-H	C#CCC(O)C=[C]c1ccc(C)cc1 + hydrogen atom ([H])	103.9
C-C	C#CCC(O)C=Cc1cc[c]cc1 + methyl radical ([CH3])	103.5
C-C	C#CC[CH]O + [CH]=Cc1ccc(C)cc1	98.2
C-H	C#C[CH]C(O)C=Cc1ccc(C)cc1 + hydrogen atom ([H])	90.9
C-H	C#CCC(O)C=Cc1ccc([CH2])cc1 + hydrogen atom ([H])	88.2
C-O	C#CC[CH]C=Cc1ccc(C)cc1 + hydroxyl radical ([OH])	78.6
C-H	C#CC[C](O)C=Cc1ccc(C)cc1 + hydrogen atom ([H])	76.4
C-C	C#C[CH2] + Cc1ccc(C=C[CH]O)cc1	57.7

## C#CCC(O)C=Cc1cccs1

bond	radicals formed	bond dissociation enthalpy (kcal/mol)
C-H	[C]#CCC(O)C=Cc1cccs1 + hydrogen atom ([H])	133.1
C-C	[C]#C + [CH2]C(O)C=Cc1cccs1	126.7
C-C	[CH]=CC(O)CC#C + [c]1cccs1	123.4
C-H	C#CCC(O)C=Cc1cc[c]s1 + hydrogen atom ([H])	117.5
C-H	C#CCC(O)C=Cc1[c]ccs1 + hydrogen atom ([H])	115.7
C-H	C#CCC(O)C=Cc1c[c]cs1 + hydrogen atom ([H])	115.5
C-H	C#CCC(O)[C]=Cc1cccs1 + hydrogen atom ([H])	111.0
O-H	C#CCC([O])C=Cc1cccs1 + hydrogen atom ([H])	107.8
C-H	C#CCC(O)C=[C]c1cccs1 + hydrogen atom ([H])	103.0
C-C	C#CC[CH]O + [CH]=Cc1cccs1	99.2
C-H	C#C[CH]C(O)C=Cc1cccs1 + hydrogen atom ([H])	91.1
C-O	C#CC[CH]C=Cc1cccs1 + hydroxyl radical ([OH])	77.6
C-H	C#CC[C](O)C=Cc1cccs1 + hydrogen atom ([H])	75.2
C-C	C#C[CH2] + O[CH]C=Cc1cccs1	56.6